## Enthalpies of isomers (computed, gas phase, 298.15 K, from a machine-learned potential, ±0.01 eV)

### C9H14O3

| isomer | enthalpy above the lowest of these (eV) |
| --- | --- |
| COC(=O)/C=C\[C@H](C=O)C(C)C | 0.014 |
| COC(=O)/C=C/[C@H](C=O)C(C)C | 0.000 |

### C13H25N5O2

| isomer | enthalpy above the lowest of these (eV) |
| --- | --- |
| CN[C@H]1C[C@H](CN)C[C@H]1[C@@H](O)n1nc(CCO)nc1C | 0.045 |
| CN[C@H]1C[C@H](CN)C[C@H]1[C@H](O)n1nc(CCO)nc1C | 0.178 |
| CN[C@H]1C[C@H](CN)C[C@@H]1[C@@H](O)n1nc(CCO)nc1C | 0.000 |
| CN[C@H]1C[C@H](CN)C[C@@H]1[C@H](O)n1nc(CCO)nc1C | 0.113 |

### C8H13F3O2S

| isomer | enthalpy above the lowest of these (eV) |
| --- | --- |
| C[S@](=O)[C@@H]1CC[C@H](OC(F)(F)F)CC1 | 0.003 |
| C[S@](=O)[C@@H]1CC[C@@H](OC(F)(F)F)CC1 | 0.000 |